Calculated conformers of C=CCC(O)(O)OC(C)=O (gas phase, atoms numbered as in the SMILES, hydrogens last, machine-learned potential, ±0.4 kJ/mol)

conformer	shape	relative energy (kJ/mol)
1	C1-C2-C3-C4 123°; C2-C3-C4-O5 -174°; C3-C4-O5-H16 66°; C3-C4-O6-H17 169°; C3-C4-O7-C8 -69°; hydrogen bond O5-H···O10 1.95 Å	0.0
2	C1-C2-C3-C4 108°; C2-C3-C4-O5 -63°; C3-C4-O5-H16 55°; C3-C4-O6-H17 178°; C3-C4-O7-C8 -170°; hydrogen bond O6-H···O10 1.95 Å	2.8
3	C1-C2-C3-C4 -105°; C2-C3-C4-O5 179°; C3-C4-O5-H16 178°; C3-C4-O6-H17 -41°; C3-C4-O7-C8 -170°; hydrogen bond O5-H···O10 1.96 Å	3.0
4	C1-C2-C3-C4 118°; C2-C3-C4-O5 65°; C3-C4-O5-H16 -81°; C3-C4-O6-H17 -163°; C3-C4-O7-C8 87°; hydrogen bond O5-H···O10 1.77 Å	6.1
5	C1-C2-C3-C4 0°; C2-C3-C4-O5 -64°; C3-C4-O5-H16 -177°; C3-C4-O6-H17 178°; C3-C4-O7-C8 -180°; hydrogen bond O5-H···O10 2.10 Å; hydrogen bond O6-H···O10 2.10 Å	9.6